**Conformers of C[C@@H]([C@@H]1C[C@@H](C(=O)O)CC[C@@H]1[N+](=O)[O-])n1cccn1 (calculated, gas phase, atoms numbered as in the SMILES, hydrogens last, ±0.004 eV)**

{"conformer": "1", "shape": "C1-C2-C3-C4 -68°; C4-C5-C6-O7 -4°; C5-C6-O8-H28 178°; C10-C11-N12-O13 -108°; C1-C2-N15-C16 124°; C2 on C3 equatorial; C6 on C5 axial; N12 on C11 axial", "relative_energy_ev": 0.000}
{"conformer": "2", "shape": "C1-C2-C3-C4 -69°; C4-C5-C6-O7 134°; C5-C6-O8-H28 -178°; C10-C11-N12-O13 67°; C1-C2-N15-C16 127°; C2 on C3 equatorial; C6 on C5 axial; N12 on C11 axial", "relative_energy_ev": 0.005}
{"conformer": "3", "shape": "C1-C2-C3-C4 37°; C4-C5-C6-O7 110°; C5-C6-O8-H28 178°; C10-C11-N12-O13 137°; C1-C2-N15-C16 121°; C2 on C3 equatorial; C6 on C5 axial; N12 on C11 axial", "relative_energy_ev": 0.144}
{"conformer": "4", "shape": "C1-C2-C3-C4 -54°; C4-C5-C6-O7 17°; C5-C6-O8-H28 -178°; C10-C11-N12-O13 -31°; C1-C2-N15-C16 115°", "relative_energy_ev": 0.181}
{"conformer": "5", "shape": "C1-C2-C3-C4 -37°; C4-C5-C6-O7 106°; C5-C6-O8-H28 178°; C10-C11-N12-O13 161°; C1-C2-N15-C16 110°; C2 on C3 axial; C6 on C5 equatorial; N12 on C11 equatorial", "relative_energy_ev": 0.182}